Conformers (computed, gas phase, atoms numbered as in the SMILES, hydrogens last, machine-learned potential, ±0.004 eV):

**CC(=O)O[C@H]1C[C@@H](C(F)(F)F)C(=O)O1**

conformer	shape	relative energy (eV)
1	C1-C2-O4-C5 176°; C2-O4-C5-C6 162°; C6-C7-C8-F9 -59°	0.000
2	C1-C2-O4-C5 180°; C2-O4-C5-C6 78°; C6-C7-C8-F9 59°	0.007
3	C1-C2-O4-C5 176°; C2-O4-C5-C6 162°; C6-C7-C8-F9 -176°	0.017
4	C1-C2-O4-C5 176°; C2-O4-C5-C6 81°; C6-C7-C8-F9 62°	0.052
5	C1-C2-O4-C5 -176°; C2-O4-C5-C6 -61°; C6-C7-C8-F9 -56°	0.116

**CC(=O)O[C@H]1C[C@@H](C(N)=O)C(=O)O1**

conformer	shape	relative energy (eV)
1	C1-C2-O4-C5 -171°; C2-O4-C5-C6 75°; C6-C7-C8-N9 166°; C7-C8-N9-H21 -13°; hydrogen bond N9-H···O12 2.24 Å	0.000
2	C1-C2-O4-C5 175°; C2-O4-C5-C6 161°; C6-C7-C8-N9 162°; C7-C8-N9-H21 -179°; hydrogen bond N9-H···O12 2.16 Å	0.025
3	C1-C2-O4-C5 177°; C2-O4-C5-C6 161°; C6-C7-C8-N9 162°; C7-C8-N9-H21 -176°; hydrogen bond N9-H···O12 2.06 Å	0.058

**CC(=O)O[C@H]1C[C@H](C(N)=O)OC1=O**

conformer	shape	relative energy (eV)
1	C1-C2-O4-C5 175°; C2-O4-C5-C6 150°; C6-C7-C8-N9 -125°; C7-C8-N9-H21 -177°	0.000
2	C1-C2-O4-C5 -178°; C2-O4-C5-C6 -67°; C6-C7-C8-N9 -126°; C7-C8-N9-H21 -1°	0.003
3	C1-C2-O4-C5 -177°; C2-O4-C5-C6 -69°; C6-C7-C8-N9 -126°; C7-C8-N9-H21 -5°	0.003
4	C1-C2-O4-C5 179°; C2-O4-C5-C6 84°; C6-C7-C8-N9 -113°; C7-C8-N9-H21 -178°	0.028

**CC(=O)O[C@H]1C[C@@H](C(N)=O)OC1=O**

conformer	shape	relative energy (eV)
1	C1-C2-O4-C5 -177°; C2-O4-C5-C6 -68°; C6-C7-C8-N9 138°; C7-C8-N9-H21 -173°	0.000
2	C1-C2-O4-C5 -176°; C2-O4-C5-C6 -69°; C6-C7-C8-N9 108°; C7-C8-N9-H21 0°	0.018
3	C1-C2-O4-C5 174°; C2-O4-C5-C6 154°; C6-C7-C8-N9 113°; C7-C8-N9-H21 179°	0.028
4	C1-C2-O4-C5 -179°; C2-O4-C5-C6 -69°; C6-C7-C8-N9 107°; C7-C8-N9-H21 -172°	0.030
5	C1-C2-O4-C5 179°; C2-O4-C5-C6 84°; C6-C7-C8-N9 113°; C7-C8-N9-H21 179°	0.032

**CC(=O)O[C@H]1C[C@H](C2CC2)C(=O)O1**

conformer	shape	relative energy (eV)
1	C1-C2-O4-C5 174°; C2-O4-C5-C6 163°; C6-C7-C8-C9 87°	0.000
2	C1-C2-O4-C5 174°; C2-O4-C5-C6 163°; C6-C7-C8-C9 -85°	0.011
3	C1-C2-O4-C5 177°; C2-O4-C5-C6 85°; C6-C7-C8-C9 86°	0.013
4	C1-C2-O4-C5 177°; C2-O4-C5-C6 85°; C6-C7-C8-C9 34°	0.034
5	C1-C2-O4-C5 176°; C2-O4-C5-C6 162°; C6-C7-C8-C9 -157°	0.049

**CC(=O)O[C@H]1C[C@@H](C2CC2)C(=O)O1**

conformer	shape	relative energy (eV)
1	C1-C2-O4-C5 179°; C2-O4-C5-C6 86°; C6-C7-C8-C9 -164°	0.000
2	C1-C2-O4-C5 176°; C2-O4-C5-C6 162°; C6-C7-C8-C9 89°	0.007
3	C1-C2-O4-C5 177°; C2-O4-C5-C6 161°; C6-C7-C8-C9 -157°	0.034
4	C1-C2-O4-C5 178°; C2-O4-C5-C6 82°; C6-C7-C8-C9 29°	0.041
5	C1-C2-O4-C5 176°; C2-O4-C5-C6 162°; C6-C7-C8-C9 85°	0.046